Isomers of C9H12O3 (calculated, isolated molecules, 298.15 K, from a machine-learned potential, ±0.02 eV):

| isomer | relative enthalpy (eV) |
| --- | --- |
| CC(=O)[C@@H]1C=CCC[C@H]1C(=O)O | 0.000 |
| O=C(O)C[C@H]1C=C[C@@H](CO)C=C1 | 0.671 |
| COC(=O)[C@@H]1CCC=C[C@H]1C=O | 0.740 |
| COC[C@H]1C=C[C@@H](C(=O)O)C=C1 | 1.148 |
| O=C(O)[C@@H]1C=CCC[C@H]1[C@@H]1CO1 | 1.315 |
| CO[C@H]1C=C[C@@H](OC(C)=O)C=C1 | 1.507 |
| COC(=O)[C@H]1C=C[C@@H](OC)C=C1 | 1.689 |
| COC(=O)[C@@H]1[C@H]2[C@H](CC(C)=O)[C@@H]12 | 2.337 |